**Enthalpies of homolysis (calculated, isolated molecules, 298.15 K, machine-learned potential, ±2 kJ/mol)**

CC(=O)ONCC1CO1

bond: radicals formed; enthalpy of homolysis (kJ/mol)
C-H: CC(=O)ONCC1[CH]O1 + hydrogen atom ([H]); 434.0
C-H: CC(=O)ONC[C]1CO1 + hydrogen atom ([H]); 426.8
C-H: [CH2]C(=O)ONCC1CO1 + hydrogen atom ([H]); 415.0
C-C: methyl radical ([CH3]) + O=[C]ONCC1CO1; 398.8
C-H: CC(=O)ON[CH]C1CO1 + hydrogen atom ([H]); 390.3
C-C: [CH2]NOC(C)=O + [CH]1CO1; 386.6
N-H: CC(=O)O[N]CC1CO1 + hydrogen atom ([H]); 372.5
C-N: CC(=O)O[NH] + [CH2]C1CO1; 305.6
C-O: acetyl radical (C[C]=O) + [O]NCC1CO1; 288.8
N-O: CC([O])=O + [NH]CC1CO1; 239.1

CC(=O)ONCC=O

C-H: [CH2]C(=O)ONCC=O + hydrogen atom ([H]); 413.1
C-C: methyl radical ([CH3]) + O=[C]ONCC=O; 394.9
C-H: CC(=O)ONC[C]=O + hydrogen atom ([H]); 372.4
N-H: CC(=O)O[N]CC=O + hydrogen atom ([H]); 371.3
C-H: CC(=O)ON[CH]C=O + hydrogen atom ([H]); 350.5
C-C: [CH2]NOC(C)=O + formyl radical ([CH]=O); 327.2
C-O: acetyl radical (C[C]=O) + [O]NCC=O; 289.4
C-N: CC(=O)O[NH] + [CH2]C=O; 279.4
N-O: CC([O])=O + [NH]CC=O; 232.6

CC(=O)ONCCC(=O)O

C-O: CC(=O)ONCC[C]=O + hydroxyl radical ([OH]); 460.3
O-H: CC(=O)ONCCC([O])=O + hydrogen atom ([H]); 458.4
C-H: [CH2]C(=O)ONCCC(=O)O + hydrogen atom ([H]); 412.2
C-H: CC(=O)ONC[CH]C(=O)O + hydrogen atom ([H]); 400.9
C-H: CC(=O)ON[CH]CC(=O)O + hydrogen atom ([H]); 399.4
C-C: methyl radical ([CH3]) + O=[C]ONCCC(=O)O; 395.6
C-C: [CH2]CNOC(C)=O + O=[C]O; 394.2
N-H: CC(=O)O[N]CCC(=O)O + hydrogen atom ([H]); 372.7
C-C: [CH2]NOC(C)=O + [CH2]C(=O)O; 348.2
C-N: CC(=O)O[NH] + [CH2]CC(=O)O; 318.3
C-O: acetyl radical (C[C]=O) + [O]NCCC(=O)O; 291.3
N-O: CC([O])=O + [NH]CCC(=O)O; 240.4